**Conformers of CN(C)C[C@H](Cl)OC(F)(F)F, calculated (isolated molecules, atoms numbered as in the SMILES, hydrogens last, ±0.1 kcal/mol)**

| conformer | shape | ΔE (kcal/mol) |
| --- | --- | --- |
| 1 | C1-N2-C4-C5 -158°; N2-C4-C5-Cl6 -172°; C4-C5-O7-C8 -144°; C5-O7-C8-F9 -179° | 0.00 |
| 2 | C1-N2-C4-C5 -95°; N2-C4-C5-Cl6 -172°; C4-C5-O7-C8 -147°; C5-O7-C8-F9 -179° | 0.09 |
| 3 | C1-N2-C4-C5 60°; N2-C4-C5-Cl6 -171°; C4-C5-O7-C8 -148°; C5-O7-C8-F9 -58° | 0.41 |
| 4 | C1-N2-C4-C5 -68°; N2-C4-C5-Cl6 -57°; C4-C5-O7-C8 -143°; C5-O7-C8-F9 -57° | 0.77 |
| 5 | C1-N2-C4-C5 -127°; N2-C4-C5-Cl6 -66°; C4-C5-O7-C8 -146°; C5-O7-C8-F9 179° | 1.40 |